## Conformers of C=C/C=C(/C(=O)OC)C(C)C, calculated (isolated molecules, atoms numbered as in the SMILES, hydrogens last, ±0.1 kcal/mol)

{"conformer": "1", "shape": "C1-C2-C3-C4 179°; C3-C4-C5-O6 171°; C4-C5-O7-C8 179°; C3-C4-C9-C10 123°", "delta_e_kcal_per_mol": 0.00}
{"conformer": "2", "shape": "C1-C2-C3-C4 180°; C3-C4-C5-O6 0°; C4-C5-O7-C8 -180°; C3-C4-C9-C10 116°", "delta_e_kcal_per_mol": 0.77}
{"conformer": "3", "shape": "C1-C2-C3-C4 -180°; C3-C4-C5-O6 177°; C4-C5-O7-C8 179°; C3-C4-C9-C10 63°", "delta_e_kcal_per_mol": 1.30}
{"conformer": "4", "shape": "C1-C2-C3-C4 180°; C3-C4-C5-O6 3°; C4-C5-O7-C8 179°; C3-C4-C9-C10 65°", "delta_e_kcal_per_mol": 2.05}